Bond dissociation enthalpies of COC1COC(CN)C1, computed (gas phase, 298.15 K, from a machine-learned potential, ±2 kJ/mol):

{"bond": "C-C", "radicals_formed": "COC1C[CH]OC1 + [CH2]N", "bond_dissociation_enthalpy_kj_per_mol": 336.6}
{"bond": "C-O", "radicals_formed": "[CH3] + NCC1CC([O])CO1", "bond_dissociation_enthalpy_kj_per_mol": 349.3}
{"bond": "C-O", "radicals_formed": "C[O] + NCC1C[CH]CO1", "bond_dissociation_enthalpy_kj_per_mol": 356.5}
{"bond": "C-N", "radicals_formed": "[CH2]C1CC(OC)CO1 + [NH2]", "bond_dissociation_enthalpy_kj_per_mol": 365.5}
{"bond": "C-H", "radicals_formed": "COC1COC([CH]N)C1 + [H]", "bond_dissociation_enthalpy_kj_per_mol": 383.4}
{"bond": "C-H", "radicals_formed": "COC1[CH]OC(CN)C1 + [H]", "bond_dissociation_enthalpy_kj_per_mol": 388.2}
{"bond": "C-H", "radicals_formed": "COC1CO[C](CN)C1 + [H]", "bond_dissociation_enthalpy_kj_per_mol": 393.0}
{"bond": "C-H", "radicals_formed": "[CH2]OC1COC(CN)C1 + [H]", "bond_dissociation_enthalpy_kj_per_mol": 399.6}
{"bond": "C-H", "radicals_formed": "CO[C]1COC(CN)C1 + [H]", "bond_dissociation_enthalpy_kj_per_mol": 401.4}
{"bond": "C-H", "radicals_formed": "COC1[CH]C(CN)OC1 + [H]", "bond_dissociation_enthalpy_kj_per_mol": 415.6}
{"bond": "N-H", "radicals_formed": "COC1COC(C[NH])C1 + [H]", "bond_dissociation_enthalpy_kj_per_mol": 420.3}